# Calculated bond dissociation enthalpy by substituent (gas phase, 298.15 K, ±0.5 kcal/mol)

substituent: molecule, product, bond dissociation enthalpy (kcal/mol)
ethyl: CCCOCNC(C)=O, CCCO[CH]NC(C)=O + [H], 93.1
isopropyl: CC(=O)NCOCC(C)C, CC(=O)N[CH]OCC(C)C + [H], 94.3
dimethylamino: CC(=O)NCOCN(C)C, CC(=O)N[CH]OCN(C)C + [H], 94.6
aminomethyl: CC(=O)NCOCCN, CC(=O)N[CH]OCCN + [H], 94.6
methyl: CCOCNC(C)=O, CCO[CH]NC(C)=O + [H], 94.7
H: COCNC(C)=O, CO[CH]NC(C)=O + [H], 94.7
tert-butyl: CC(=O)NCOCC(C)(C)C, CC(=O)N[CH]OCC(C)(C)C + [H], 94.7
isopropenyl: C=C(C)COCNC(C)=O, C=C(C)CO[CH]NC(C)=O + [H], 94.9
methoxy: COCOCNC(C)=O, COCO[CH]NC(C)=O + [H], 95.1
methylthio: CSCOCNC(C)=O, CSCO[CH]NC(C)=O + [H], 95.2
fluoromethyl: CC(=O)NCOCCF, CC(=O)N[CH]OCCF + [H], 95.3
ethynyl: C#CCOCNC(C)=O, C#CCO[CH]NC(C)=O + [H], 95.3
amino: CC(=O)NCOCN, CC(=O)N[CH]OCN + [H], 95.4
hydroxymethyl: CC(=O)NCOCCO, CC(=O)N[CH]OCCO + [H], 95.6
carbamoyl: CC(=O)NCOCC(N)=O, CC(=O)N[CH]OCC(N)=O + [H], 95.8
vinyl: C=CCOCNC(C)=O, C=CCO[CH]NC(C)=O + [H], 95.8
acetamido: CC(=O)NCOCNC(C)=O, CC(=O)N[CH]OCNC(C)=O + [H], 95.9
carboxy: CC(=O)NCOCC(=O)O, CC(=O)N[CH]OCC(=O)O + [H], 96.0
acetyl: CC(=O)COCNC(C)=O, CC(=O)CO[CH]NC(C)=O + [H], 96.0
difluoromethyl: CC(=O)NCOCC(F)F, CC(=O)N[CH]OCC(F)F + [H], 96.0
oxiranyl: CC(=O)NCOCC1CO1, CC(=O)N[CH]OCC1CO1 + [H], 96.0
fluoro: CC(=O)NCOCF, CC(=O)N[CH]OCF + [H], 96.1
trifluoromethyl: CC(=O)NCOCC(F)(F)F, CC(=O)N[CH]OCC(F)(F)F + [H], 96.4
methoxycarbonyl: COC(=O)COCNC(C)=O, COC(=O)CO[CH]NC(C)=O + [H], 96.4
chloro: CC(=O)NCOCCl, CC(=O)N[CH]OCCl + [H], 96.5
4-methoxyphenyl: COc1ccc(COCNC(C)=O)cc1, COc1ccc(CO[CH]NC(C)=O)cc1 + [H], 96.6
benzyl: CC(=O)NCOCCc1ccccc1, CC(=O)N[CH]OCCc1ccccc1 + [H], 96.7
methylsulfonyl: CC(=O)NCOCS(C)(=O)=O, CC(=O)N[CH]OCS(C)(=O)=O + [H], 96.8
acetoxy: CC(=O)NCOCOC(C)=O, CC(=O)N[CH]OCOC(C)=O + [H], 96.9
bromo: CC(=O)NCOCBr, CC(=O)N[CH]OCBr + [H], 97.0
formyl: CC(=O)NCOCC=O, CC(=O)N[CH]OCC=O + [H], 97.0
phenyl: CC(=O)NCOCc1ccccc1, CC(=O)N[CH]OCc1ccccc1 + [H], 97.2
cyanomethyl: CC(=O)NCOCCC#N, CC(=O)N[CH]OCCC#N + [H], 98.4
cyano: CC(=O)NCOCC#N, CC(=O)N[CH]OCC#N + [H], 98.5
hydroxy: CC(=O)NCOCO, CC(=O)N[CH]OCO + [H], 98.7
nitro: CC(=O)NCOC[N+](=O)[O-], CC(=O)N[CH]OC[N+](=O)[O-] + [H], 99.2

carbamoyl: CSCC(=O)Nc1cccc(C(N)=O)c1, CSCC(=O)Nc1cc[c]c(C(N)=O)c1 + [H], 111.9
dimethylamino: CSCC(=O)Nc1cccc(N(C)C)c1, CSCC(=O)Nc1cc[c]c(N(C)C)c1 + [H], 112.0
tert-butyl: CSCC(=O)Nc1cccc(C(C)(C)C)c1, CSCC(=O)Nc1cc[c]c(C(C)(C)C)c1 + [H], 112.1
acetyl: CSCC(=O)Nc1cccc(C(C)=O)c1, CSCC(=O)Nc1cc[c]c(C(C)=O)c1 + [H], 112.7
isopropyl: CSCC(=O)Nc1cccc(C(C)C)c1, CSCC(=O)Nc1cc[c]c(C(C)C)c1 + [H], 113.0
vinyl: C=Cc1cccc(NC(=O)CSC)c1, C=Cc1[c]ccc(NC(=O)CSC)c1 + [H], 113.1
phenyl: CSCC(=O)Nc1cccc(-c2ccccc2)c1, CSCC(=O)Nc1cc[c]c(-c2ccccc2)c1 + [H], 113.2
methyl: CSCC(=O)Nc1cccc(C)c1, CSCC(=O)Nc1cc[c]c(C)c1 + [H], 113.2
aminomethyl: CSCC(=O)Nc1cccc(CN)c1, CSCC(=O)Nc1cc[c]c(CN)c1 + [H], 113.3
ethyl: CCc1cccc(NC(=O)CSC)c1, CCc1[c]ccc(NC(=O)CSC)c1 + [H], 113.3
hydroxymethyl: CSCC(=O)Nc1cccc(CO)c1, CSCC(=O)Nc1cc[c]c(CO)c1 + [H], 113.4
H: CSCC(=O)Nc1ccccc1, CSCC(=O)Nc1cc[c]cc1 + [H], 113.4
cyclopropyl: CSCC(=O)Nc1cccc(C2CC2)c1, CSCC(=O)Nc1cc[c]c(C2CC2)c1 + [H], 113.5
methylthio: CSCC(=O)Nc1cccc(SC)c1, CSCC(=O)Nc1cc[c]c(SC)c1 + [H], 113.7
acetamido: CSCC(=O)Nc1cccc(NC(C)=O)c1, CSCC(=O)Nc1cc[c]c(NC(C)=O)c1 + [H], 113.9
amino: CSCC(=O)Nc1cccc(N)c1, CSCC(=O)Nc1cc[c]c(N)c1 + [H], 113.9
mercapto: CSCC(=O)Nc1cccc(S)c1, CSCC(=O)Nc1cc[c]c(S)c1 + [H], 114.0
methoxy: COc1cccc(NC(=O)CSC)c1, COc1[c]ccc(NC(=O)CSC)c1 + [H], 114.1
formyl: CSCC(=O)Nc1cccc(C=O)c1, CSCC(=O)Nc1cc[c]c(C=O)c1 + [H], 114.1
acetoxy: CSCC(=O)Nc1cccc(OC(C)=O)c1, CSCC(=O)Nc1cc[c]c(OC(C)=O)c1 + [H], 114.4
methoxycarbonyl: COC(=O)c1cccc(NC(=O)CSC)c1, COC(=O)c1[c]ccc(NC(=O)CSC)c1 + [H], 114.4
carboxy: CSCC(=O)Nc1cccc(C(=O)O)c1, CSCC(=O)Nc1cc[c]c(C(=O)O)c1 + [H], 114.6
ethynyl: C#Cc1cccc(NC(=O)CSC)c1, C#Cc1[c]ccc(NC(=O)CSC)c1 + [H], 114.7
bromo: CSCC(=O)Nc1cccc(Br)c1, CSCC(=O)Nc1cc[c]c(Br)c1 + [H], 114.8
hydroxy: CSCC(=O)Nc1cccc(O)c1, CSCC(=O)Nc1cc[c]c(O)c1 + [H], 114.8
trifluoromethyl: CSCC(=O)Nc1cccc(C(F)(F)F)c1, CSCC(=O)Nc1cc[c]c(C(F)(F)F)c1 + [H], 114.8
methylsulfonyl: CSCC(=O)Nc1cccc(S(C)(=O)=O)c1, CSCC(=O)Nc1cc[c]c(S(C)(=O)=O)c1 + [H], 115.1
chloro: CSCC(=O)Nc1cccc(Cl)c1, CSCC(=O)Nc1cc[c]c(Cl)c1 + [H], 115.2
cyano: CSCC(=O)Nc1cccc(C#N)c1, CSCC(=O)Nc1cc[c]c(C#N)c1 + [H], 115.3
fluoro: CSCC(=O)Nc1cccc(F)c1, CSCC(=O)Nc1cc[c]c(F)c1 + [H], 116.0
nitro: CSCC(=O)Nc1cccc([N+](=O)[O-])c1, CSCC(=O)Nc1cc[c]c([N+](=O)[O-])c1 + [H], 116.3